Calculated conformers (gas phase, atoms numbered as in the SMILES, hydrogens last, ±0.004 eV)

C=CCN/C=C\CN:

{"conformer": "1", "shape": "C1-C2-C3-N4 -122°; C2-C3-N4-C5 -165°; C3-N4-C5-C6 -157°; C5-C6-C7-N8 49°; C6-C7-N8-H19 61°; hydrogen bond N4-H···N8 2.15 Å", "relative_energy_ev": 0.000}
{"conformer": "2", "shape": "C1-C2-C3-N4 0°; C2-C3-N4-C5 -75°; C3-N4-C5-C6 151°; C5-C6-C7-N8 44°; C6-C7-N8-H19 57°; hydrogen bond N4-H···N8 2.18 Å", "relative_energy_ev": 0.017}
{"conformer": "3", "shape": "C1-C2-C3-N4 -122°; C2-C3-N4-C5 -79°; C3-N4-C5-C6 147°; C5-C6-C7-N8 43°; C6-C7-N8-H19 58°; hydrogen bond N4-H···N8 2.19 Å", "relative_energy_ev": 0.043}
{"conformer": "4", "shape": "C1-C2-C3-N4 119°; C2-C3-N4-C5 -67°; C3-N4-C5-C6 150°; C5-C6-C7-N8 42°; C6-C7-N8-H19 174°; hydrogen bond N4-H···N8 2.19 Å", "relative_energy_ev": 0.057}
{"conformer": "5", "shape": "C1-C2-C3-N4 -121°; C2-C3-N4-C5 -170°; C3-N4-C5-C6 -149°; C5-C6-C7-N8 -119°; C6-C7-N8-H19 61°", "relative_energy_ev": 0.120}

COC(=O)[C@]1(N)O[C@H]2CC[C@H]2[C@](C)([N+](=O)[O-])[C@H]1Cl:

{"conformer": "1", "shape": "C1-O2-C3-O4 -2°; O2-C3-C5-N6 23°; C3-C5-N6-H22 65°; C11-C12-N14-O15 -59°", "relative_energy_ev": 0.000}
{"conformer": "2", "shape": "C1-O2-C3-O4 0°; O2-C3-C5-N6 -171°; C3-C5-N6-H22 68°; C11-C12-N14-O15 120°", "relative_energy_ev": 0.002}
{"conformer": "3", "shape": "C1-O2-C3-O4 0°; O2-C3-C5-N6 -170°; C3-C5-N6-H22 73°; C11-C12-N14-O15 -63°", "relative_energy_ev": 0.004}

CO[C@H]1CCC[C@@H](S(C)(=O)=O)C1:

{"conformer": "1", "shape": "C1-O2-C3-C4 162°; C6-C7-S8-C9 65°; O2 on C3 equatorial; S8 on C7 equatorial", "relative_energy_ev": 0.000}
{"conformer": "2", "shape": "C1-O2-C3-C4 166°; C6-C7-S8-C9 -61°; O2 on C3 equatorial; S8 on C7 equatorial", "relative_energy_ev": 0.001}
{"conformer": "3", "shape": "C1-O2-C3-C4 72°; C6-C7-S8-C9 -177°; O2 on C3 equatorial; S8 on C7 equatorial", "relative_energy_ev": 0.003}
{"conformer": "4", "shape": "C1-O2-C3-C4 75°; C6-C7-S8-C9 -62°; O2 on C3 equatorial; S8 on C7 equatorial", "relative_energy_ev": 0.021}
{"conformer": "5", "shape": "C1-O2-C3-C4 -55°; C6-C7-S8-C9 -175°; O2 on C3 equatorial; S8 on C7 equatorial", "relative_energy_ev": 0.081}

CC(C)(C)c1cncc(NCc2ccc(NOCN)cc2)c1:

{"conformer": "1", "shape": "C1-C2-C5-C6 180°; C8-C9-N10-C11 -163°; C9-N10-C11-C12 54°; N10-C11-C12-C13 -144°; C14-C15-N16-O17 25°", "relative_energy_ev": 0.000}
{"conformer": "2", "shape": "C1-C2-C5-C6 -123°; C8-C9-N10-C11 -165°; C9-N10-C11-C12 176°; N10-C11-C12-C13 -117°; C14-C15-N16-O17 -159°", "relative_energy_ev": 0.025}
{"conformer": "3", "shape": "C1-C2-C5-C6 -179°; C8-C9-N10-C11 19°; C9-N10-C11-C12 172°; N10-C11-C12-C13 -104°; C14-C15-N16-O17 -23°", "relative_energy_ev": 0.025}
{"conformer": "4", "shape": "C1-C2-C5-C6 -120°; C8-C9-N10-C11 -18°; C9-N10-C11-C12 -173°; N10-C11-C12-C13 -65°; C14-C15-N16-O17 -159°", "relative_energy_ev": 0.038}
{"conformer": "5", "shape": "C1-C2-C5-C6 -122°; C8-C9-N10-C11 -165°; C9-N10-C11-C12 174°; N10-C11-C12-C13 -114°; C14-C15-N16-O17 -157°", "relative_energy_ev": 0.071}

O=S(=O)(N[C@H]1CNCOC1)c1ccno1:

{"conformer": "1", "shape": "O1-S2-N4-C5 176°; S2-N4-C5-C6 115°; O1-S2-C11-C12 -3°; N4 on C5 equatorial", "relative_energy_ev": 0.000}
{"conformer": "2", "shape": "O1-S2-N4-C5 -46°; S2-N4-C5-C6 100°; O1-S2-C11-C12 -8°; N4 on C5 equatorial", "relative_energy_ev": 0.009}
{"conformer": "3", "shape": "O1-S2-N4-C5 -37°; S2-N4-C5-C6 124°; O1-S2-C11-C12 -129°; N4 on C5 equatorial", "relative_energy_ev": 0.015}
{"conformer": "4", "shape": "O1-S2-N4-C5 -179°; S2-N4-C5-C6 100°; O1-S2-C11-C12 -131°; N4 on C5 axial", "relative_energy_ev": 0.023}
{"conformer": "5", "shape": "O1-S2-N4-C5 154°; S2-N4-C5-C6 153°; O1-S2-C11-C12 -6°; N4 on C5 axial", "relative_energy_ev": 0.054}

C=C[C@H]1CC[C@H](/C=C/C(F)(F)F)C1:

{"conformer": "1", "shape": "C1-C2-C3-C4 121°; C5-C6-C7-C8 120°; C7-C8-C9-F10 1°", "relative_energy_ev": 0.000}
{"conformer": "2", "shape": "C1-C2-C3-C4 120°; C5-C6-C7-C8 4°; C7-C8-C9-F10 -120°", "relative_energy_ev": 0.031}
{"conformer": "3", "shape": "C1-C2-C3-C4 4°; C5-C6-C7-C8 120°; C7-C8-C9-F10 121°", "relative_energy_ev": 0.034}
{"conformer": "4", "shape": "C1-C2-C3-C4 117°; C5-C6-C7-C8 -125°; C7-C8-C9-F10 -119°", "relative_energy_ev": 0.039}
{"conformer": "5", "shape": "C1-C2-C3-C4 -124°; C5-C6-C7-C8 119°; C7-C8-C9-F10 -120°", "relative_energy_ev": 0.040}